Tautomeric equilibria, calculated (gas phase, 298.15 K, ±1.7 kJ/mol):

{"tautomer_a": "CC#CC(N)C(=O)O", "tautomer_b": "CC#CC(N)=C(O)O", "delta_h_a_to_b_kj_per_mol": 51.8, "delta_g_a_to_b_kj_per_mol": 52.6}
{"tautomer_a": "CC#CC(N)C(=O)O", "tautomer_b": "CC#CC(=N)C(O)O", "delta_h_a_to_b_kj_per_mol": 66.2, "delta_g_a_to_b_kj_per_mol": 65.0}
{"tautomer_a": "NN1CCC(O)CC1=O", "tautomer_b": "NN1CCC(O)C=C1O", "delta_h_a_to_b_kj_per_mol": 81.7, "delta_g_a_to_b_kj_per_mol": 84.5}
{"tautomer_a": "CC(=O)OC=CCCO", "tautomer_b": "C=C(O)OC=CCCO", "delta_h_a_to_b_kj_per_mol": 107.9, "delta_g_a_to_b_kj_per_mol": 109.9}
{"tautomer_a": "NC(C(=O)O)C1CCC1", "tautomer_b": "NC(=C1CCC1)C(O)O", "delta_h_a_to_b_kj_per_mol": 93.7, "delta_g_a_to_b_kj_per_mol": 90.4}
{"tautomer_a": "NC(C(=O)O)C1CCC1", "tautomer_b": "NC(=C(O)O)C1CCC1", "delta_h_a_to_b_kj_per_mol": 92.5, "delta_g_a_to_b_kj_per_mol": 91.5}
{"tautomer_a": "NC(C(=O)O)C1CCC1", "tautomer_b": "N=C(C(O)O)C1CCC1", "delta_h_a_to_b_kj_per_mol": 77.3, "delta_g_a_to_b_kj_per_mol": 75.9}